**Reaction thermochemistry (calculated, isolated molecules, 298.15 K, ±3 kJ/mol)**

| reaction | type | heat of reaction (kJ/mol) | ΔG (kJ/mol) |
| --- | --- | --- | --- |
| CCc1csc(SC)n1 + OO ⇌ CCc1csc(S(C)=O)n1 + O | oxidation of the sulfur atom with hydrogen peroxide | -200 | -194 |
| CCc1csc(SC)n1 + ClCl ⇌ CCc1nc(SC)sc1Cl + Cl | chlorination of the aromatic ring | -105 | -103 |
| CCc1csc(SC)n1 + C ⇌ CC + CSc1nc(C)cs1 | exchange of groups with methane | 11 | 7 |
| CCc1csc(SC)n1 + O[N+](=O)[O-] ⇌ CCc1nc(SC)sc1[N+](=O)[O-] + O | nitration of the aromatic ring with nitric acid | -107 | -100 |
| CC(O[N+](=O)[O-])P(C)C + ClCl ⇌ CP(C)C(CCl)O[N+](=O)[O-] + Cl | chlorination of a saturated carbon | -107 | -106 |
| CC(O[N+](=O)[O-])P(C)C + ClCl ⇌ CC(O[N+](=O)[O-])P(C)CCl + Cl | chlorination of a saturated carbon | -106 | -103 |
| CC(O[N+](=O)[O-])P(C)C + C ⇌ CC + CP(C)CO[N+](=O)[O-] | exchange of groups with methane | 23 | 19 |
| CC(O[N+](=O)[O-])P(C)C + O ⇌ CC(O)P(C)C + O[N+](=O)[O-] | hydrolysis of the nitrate | 27 | 21 |
| ClC1C2C(C3CO3)C12 + ClCl ⇌ ClC1C2C(C3CO3)C12Cl + Cl | chlorination of a saturated carbon | -107 | -106 |
| ClC1C2C(C3CO3)C12 + O ⇌ OC1C2C(C3CO3)C12 + Cl | exchange of chlorine for hydroxyl | 19 | 21 |
| ClC1C2C(C3CO3)C12 + [H][H] ⇌ ClC1CC1CC1CO1 | opening of the three-membered ring with hydrogen | -184 | -150 |
| ClC1C2C(C3CO3)C12 ⇌ C1=C2C1C2C1CO1 + Cl | loss of hydrogen chloride | 190 | 145 |
| CSc1cc(F)on1 + ClCl ⇌ CSc1noc(F)c1Cl + Cl | chlorination of the aromatic ring | -96 | -94 |
| CSc1cc(F)on1 + ClCl ⇌ Fc1cc(SCCl)no1 + Cl | chlorination of a saturated carbon | -102 | -99 |
| CSc1cc(F)on1 + OO ⇌ CS(=O)c1cc(F)on1 + O | oxidation of the sulfur atom with hydrogen peroxide | -189 | -183 |
| CSc1cc(F)on1 + O[N+](=O)[O-] ⇌ CSc1noc(F)c1[N+](=O)[O-] + O | nitration of the aromatic ring with nitric acid | -89 | -83 |